Calculated geometry (gas phase, Å, at the energy minimum)

29
C11H15NO2
C -1.8336 -0.9391 1.9636
C -3.6920 1.9708 3.0652
C -1.7029 1.3485 1.2089
H -0.3094 1.7177 -0.3730
H -2.2798 -1.6675 2.6251
H -4.1614 2.2723 2.1272
H 3.0349 -1.0382 -4.1977
C -0.7276 0.9678 0.2853
C 2.5447 0.1408 -2.4779
C 1.8895 0.0877 -1.1200
C -0.8713 -1.2988 1.0397
H -4.4320 1.9709 3.8582
H -2.8938 2.6721 3.3137
H -0.5545 -2.3318 0.9737
H 0.3768 -1.4459 -1.5737
C 2.6270 -1.1966 -3.2005
C 0.7308 -0.7722 -0.8029
C -2.2553 0.3908 2.0521
H 1.6245 -1.6205 -3.3290
H 3.1893 -2.1333 -1.6293
H 1.9384 1.0127 -0.5569
H 3.5599 0.5264 -2.3638
O 3.4833 -2.1124 -2.5517
H -2.0177 2.3795 1.2514
C -0.2960 -0.3477 0.1872
H 1.9941 0.8513 -3.1010
H 2.1570 -0.9063 0.6608
O -3.2060 0.6448 2.9877
N 2.0830 -1.1438 -0.3222
SMILES: COc1ccc([C@@H]2N[C@H]2CCO)cc1

26
C10H13NO2
H -0.9538 2.5041 0.6066
H 2.2133 -1.8452 -0.5471
C -0.9439 1.1904 2.1835
H 3.5190 -2.2302 -3.8522
C -1.4749 0.5539 0.9640
H -1.4335 0.1812 4.0129
H -1.3438 1.9426 4.1353
C 3.0327 -2.0455 -2.9006
C -0.5496 0.0786 -0.1009
H 2.6962 -2.9916 -2.4735
C 0.5270 -0.7485 0.1891
C -0.7604 0.4482 -1.4343
O -3.0702 1.1457 3.3182
N -1.6349 2.0121 1.1738
C 0.0853 0.0119 -2.4374
H 0.1330 1.2920 2.2482
H -2.4165 0.0263 1.0559
H -0.0688 0.2990 -3.4675
H 3.7390 -1.5701 -2.2179
C -1.6734 1.1127 3.5008
H -1.5961 1.0897 -1.6821
H 0.7059 -1.0498 1.2130
H -3.2236 1.8086 2.6334
C 1.1653 -0.8190 -2.1292
O 1.9395 -1.1935 -3.1810
C 1.3871 -1.2037 -0.8110
SMILES: COc1ccc([C@@H]2N[C@H]2CO)cc1

22
C9H10FNO
C 1.1662 -0.6470 -2.1707
H -0.5057 1.0480 3.8294
C 0.4535 -0.4992 -0.8772
F 0.2792 1.4419 -3.0938
H -1.6886 -2.2343 1.1224
N 2.2458 0.3246 -2.4710
C -0.3674 -1.5362 -0.4281
C 1.0578 0.3443 -3.2611
C 0.5654 0.6451 -0.0994
C -1.5360 0.8898 3.5059
C -0.1235 0.7637 1.1060
H -2.1646 0.7139 4.3722
H 1.0800 0.0424 -4.2989
H 1.2043 1.4488 -0.4348
H -1.8885 1.7755 2.9747
H 3.0216 -0.0984 -2.9627
H 1.3185 -1.6715 -2.4904
H -0.4634 -2.4379 -1.0196
C -1.0573 -1.4330 0.7669
C -0.9376 -0.2783 1.5409
O -1.6471 -0.2675 2.7015
H -0.0126 1.6652 1.6880
SMILES: COc1ccc([C@@H]2N[C@@H]2F)cc1

22
C9H10FNO
H 4.5319 -1.9464 -0.4417
C 0.1326 1.1275 1.1505
O 3.0975 -0.7249 0.2458
C -3.0223 1.4568 -0.6848
H 2.2272 1.1835 1.6446
C 1.7834 -0.3752 0.2520
H -2.5409 1.4975 1.4097
C -0.5263 -0.5756 -0.4001
H -2.5996 1.5030 -1.6783
C -0.8722 0.4949 0.4126
H -4.1812 0.2143 0.3934
N -3.3272 0.1650 -0.1497
H -1.3006 -1.0830 -0.9584
F -3.9408 2.4459 -0.4872
H 2.9479 -2.7312 -0.2628
H 3.2443 -1.6184 -1.6212
H -0.1192 1.9614 1.7933
C 0.7944 -1.0156 -0.4878
C 3.4626 -1.8195 -0.5711
H 1.0294 -1.8539 -1.1247
C -2.2671 0.9922 0.4915
C 1.4461 0.7018 1.0743
SMILES: COc1ccc([C@@H]2N[C@H]2F)cc1

24
C9H12N2O
C -0.2378 -3.3586 2.4071
H 1.2710 1.0126 0.9717
H -1.1907 3.7989 0.1203
C 0.3439 0.4107 -0.8483
C -0.6634 -1.7906 -0.8314
H 0.8479 -3.3234 2.5129
H -1.2026 -2.5875 -1.3228
H -0.6898 -2.6176 3.0688
H 1.9256 3.2621 -1.4191
C -0.3543 -0.6169 -1.4919
C 0.4198 -0.9554 1.1541
C -0.1062 2.9177 -1.3280
N -1.1928 2.9402 -0.4133
C 0.6429 1.6665 -1.5868
H -1.1182 2.1715 0.2405
C -0.2776 -1.9648 0.5000
H 0.7344 -1.0685 2.1798
N 1.2726 2.7627 -0.8272
H -0.5949 -4.3475 2.6739
H -0.6601 -0.4903 -2.5226
C 0.7240 0.2250 0.4731
O -0.6273 -3.1519 1.0644
H 0.9732 1.5170 -2.6081
H -0.2396 3.5883 -2.1671
SMILES: COc1ccc([C@@H]2N[C@@H]2N)cc1

24
C9H12N2O
C -1.3920 -0.2435 1.7257
C 1.8249 -0.1302 -2.3758
C 0.7557 0.1508 -0.0297
H -0.0104 -1.3244 2.9444
H 0.8800 -0.5396 -2.7193
N 1.7478 1.2923 -2.0580
C 1.8962 0.3128 -0.9641
C -3.6378 0.0801 2.3871
C -0.4980 0.6766 -0.3126
C -0.1350 -0.7706 2.0250
N 3.0398 -0.5928 -2.9807
H -4.0710 -0.3103 1.4642
H -2.5342 0.9085 0.3043
C 0.9225 -0.5718 1.1549
H 2.9757 -0.5431 -3.9888
H -3.5765 1.1681 2.3245
H 2.8815 0.2296 -0.5211
H 3.2139 -1.5590 -2.7388
O -2.3696 -0.4891 2.6409
H -4.2653 -0.1994 3.2267
H 2.6601 1.6934 -2.2480
H 1.8948 -0.9805 1.3999
H -0.6292 1.2581 -1.2147
C -1.5740 0.4841 0.5538
SMILES: COc1ccc([C@@H]2N[C@H]2N)cc1